**Calculated conformers (gas phase, atoms numbered as in the SMILES, hydrogens last, ±0.1 kcal/mol)**

NN[C@@H]1CC[C@@]1(F)C(N)=O:

| conformer | shape | ΔE (kcal/mol) |
| --- | --- | --- |
| 1 | H11-N1-N2-C3 89°; N1-N2-C3-C4 49°; C5-C6-C8-N9 -130°; C6-C8-N9-H19 179° | 0.00 |
| 2 | H11-N1-N2-C3 -84°; N1-N2-C3-C4 -179°; C5-C6-C8-N9 -127°; C6-C8-N9-H19 1° | 0.07 |
| 3 | H11-N1-N2-C3 -84°; N1-N2-C3-C4 -66°; C5-C6-C8-N9 -130°; C6-C8-N9-H19 -175° | 0.56 |
| 4 | H11-N1-N2-C3 31°; N1-N2-C3-C4 54°; C5-C6-C8-N9 -130°; C6-C8-N9-H19 3° | 0.93 |
| 5 | H11-N1-N2-C3 -155°; N1-N2-C3-C4 -71°; C5-C6-C8-N9 -132°; C6-C8-N9-H19 -176° | 1.27 |

NN[C@@H]1CC[C@]1(F)C(N)=O:

| conformer | shape | ΔE (kcal/mol) |
| --- | --- | --- |
| 1 | H11-N1-N2-C3 -90°; N1-N2-C3-C4 172°; C5-C6-C8-N9 131°; C6-C8-N9-H19 -4° | 0.00 |
| 2 | H11-N1-N2-C3 88°; N1-N2-C3-C4 -74°; C5-C6-C8-N9 125°; C6-C8-N9-H19 5° | 1.10 |
| 3 | H11-N1-N2-C3 -170°; N1-N2-C3-C4 163°; C5-C6-C8-N9 123°; C6-C8-N9-H19 14°; hydrogen bond N2-H···O10 2.22 Å | 1.97 |
| 4 | H11-N1-N2-C3 -90°; N1-N2-C3-C4 47°; C5-C6-C8-N9 141°; C6-C8-N9-H19 -179°; hydrogen bond N1-H···O10 2.09 Å | 2.51 |
| 5 | H11-N1-N2-C3 87°; N1-N2-C3-C4 42°; C5-C6-C8-N9 127°; C6-C8-N9-H19 -3°; hydrogen bond N1-H···O10 2.10 Å | 2.57 |

NN[C@@H]1CC[C@]1(N)[N+](=O)[O-]:

| conformer | shape | ΔE (kcal/mol) |
| --- | --- | --- |
| 1 | H11-N1-N2-C3 79°; N1-N2-C3-C4 173°; C5-C6-N7-H19 -179°; C5-C6-N8-O9 161° | 0.00 |
| 2 | H11-N1-N2-C3 -154°; N1-N2-C3-C4 -80°; C5-C6-N7-H19 166°; C5-C6-N8-O9 128°; hydrogen bond N2-H···O10 2.26 Å | 1.01 |
| 3 | H11-N1-N2-C3 82°; N1-N2-C3-C4 175°; C5-C6-N7-H19 174°; C5-C6-N8-O9 157° | 1.21 |
| 4 | H11-N1-N2-C3 -83°; N1-N2-C3-C4 -74°; C5-C6-N7-H19 -73°; C5-C6-N8-O9 129°; hydrogen bond N2-H···O10 2.27 Å | 1.29 |
| 5 | H11-N1-N2-C3 -148°; N1-N2-C3-C4 176°; C5-C6-N7-H19 -65°; C5-C6-N8-O9 -22° | 1.91 |

NN[C@@H]1CC[C@@H]1O:

| conformer | shape | ΔE (kcal/mol) |
| --- | --- | --- |
| 1 | H8-N1-N2-C3 -77°; N1-N2-C3-C4 -171°; C5-C6-O7-H17 -55° | 0.00 |
| 2 | H8-N1-N2-C3 -166°; N1-N2-C3-C4 169°; C5-C6-O7-H17 -106° | 1.11 |
| 3 | H8-N1-N2-C3 86°; N1-N2-C3-C4 -168°; C5-C6-O7-H17 -116° | 1.49 |
| 4 | H8-N1-N2-C3 -55°; N1-N2-C3-C4 -171°; C5-C6-O7-H17 -55° | 2.39 |
| 5 | H8-N1-N2-C3 35°; N1-N2-C3-C4 178°; C5-C6-O7-H17 63° | 2.58 |

NN[C@@H]1CC[C@H]1O:

| conformer | shape | ΔE (kcal/mol) |
| --- | --- | --- |
| 1 | H8-N1-N2-C3 85°; N1-N2-C3-C4 169°; C5-C6-O7-H17 168° | 0.00 |
| 2 | H8-N1-N2-C3 90°; N1-N2-C3-C4 168°; C5-C6-O7-H17 49° | 0.37 |
| 3 | H8-N1-N2-C3 85°; N1-N2-C3-C4 -80°; C5-C6-O7-H17 48° | 0.89 |
| 4 | H8-N1-N2-C3 -158°; N1-N2-C3-C4 -74°; C5-C6-O7-H17 171° | 1.35 |
| 5 | H8-N1-N2-C3 -86°; N1-N2-C3-C4 -76°; C5-C6-O7-H17 -81° | 1.82 |

NN[C@@H]1CC[C@@]2(C(=O)O[C@@H]3CCCOCC3)O[C@H]2C1:

| conformer | shape | ΔE (kcal/mol) |
| --- | --- | --- |
| 1 | H20-N1-N2-C3 85°; N1-N2-C3-C4 -167°; C5-C6-C7-O8 169°; C6-C7-O9-C10 -177°; C7-O9-C10-C11 -161° | 0.00 |
| 2 | H20-N1-N2-C3 155°; N1-N2-C3-C4 -73°; C5-C6-C7-O8 -16°; C6-C7-O9-C10 178°; C7-O9-C10-C11 -155° | 0.53 |
| 3 | H20-N1-N2-C3 85°; N1-N2-C3-C4 -167°; C5-C6-C7-O8 173°; C6-C7-O9-C10 -179°; C7-O9-C10-C11 67° | 2.04 |
| 4 | H20-N1-N2-C3 -32°; N1-N2-C3-C4 -177°; C5-C6-C7-O8 169°; C6-C7-O9-C10 -178°; C7-O9-C10-C11 -79° | 2.44 |
| 5 | H20-N1-N2-C3 155°; N1-N2-C3-C4 -73°; C5-C6-C7-O8 175°; C6-C7-O9-C10 -180°; C7-O9-C10-C11 -157° | 3.61 |